Bond lengths and angles (calculated, isolated molecules, atoms numbered as in the SMILES, hydrogens last)

CC(C)(C)[C@H](NC(=O)c1ccccc1)C1CC1

bond: length (Å)
C1-C2: 1.528
C2-C3: 1.527
C2-C4: 1.528
C2-C5: 1.546
C5-N6: 1.458
N6-C7: 1.359
C7=O8: 1.222
C7-C9: 1.498
C9:C10: 1.395
C10:C11: 1.391
C11:C12: 1.390
C12:C13: 1.392
C13:C14: 1.388
C5-C15: 1.509
C15-C16: 1.503
C16-C17: 1.502
C14:C9: 1.394
C17-C15: 1.501
C1-H18: 1.090
C1-H19: 1.091
C1-H20: 1.091
C3-H21: 1.091
C3-H22: 1.089
C3-H23: 1.091
C4-H24: 1.091
C4-H25: 1.090
C4-H26: 1.090
C5-H27: 1.093
N6-H28: 1.005
C10-H29: 1.082
C11-H30: 1.081
C12-H31: 1.081
C13-H32: 1.081
C14-H33: 1.080
C15-H34: 1.083
C16-H35: 1.081
C16-H36: 1.079
C17-H37: 1.079
C17-H38: 1.080

angle: value (degrees)
C1-C2-C3: 109.4
C1-C2-C4: 109.1
C1-C2-C5: 111.3
C3-C2-C4: 108.8
C3-C2-C5: 109.5
C4-C2-C5: 108.7
C2-C5-N6: 111.2
C2-C5-C15: 114.8
N6-C5-C15: 109.2
C5-N6-C7: 122.3
N6-C7-O8: 123.1
N6-C7-C9: 115.5
O8-C7-C9: 121.4
C7-C9-C10: 122.9

O/N=C/c1ncnc2c1N[C@H]1CCN[C@@H]21

bond: length (Å)
O1-N2: 1.395
N2=C3: 1.282
C3-C4: 1.453
C4:N5: 1.350
N5:C6: 1.322
C6:N7: 1.351
N7:C8: 1.315
C8:C9: 1.398
C9-N10: 1.363
N10-C11: 1.468
C11-C12: 1.538
C12-C13: 1.524
C13-N14: 1.463
N14-C15: 1.463
C9:C4: 1.392
C15-C11: 1.559
C15-C8: 1.511
O1-H16: 0.960
C3-H17: 1.085
C6-H18: 1.080
N10-H19: 1.006
C11-H20: 1.087
C12-H21: 1.089
C12-H22: 1.089
C13-H23: 1.098
C13-H24: 1.088
N14-H25: 1.013
C15-H26: 1.089

angle: value (degrees)
O1-N2-C3: 110.4
N2-C3-C4: 119.7
C3-C4-N5: 116.9
C3-C4-C9: 123.7
N5-C4-C9: 119.3
C4-N5-C6: 118.3
N5-C6-N7: 126.8
C6-N7-C8: 114.4
N7-C8-C9: 124.1
N7-C8-C15: 126.3
C9-C8-C15: 109.5
C8-C9-N10: 111.0
C8-C9-C4: 117.0
N10-C9-C4: 132.0

CC(C)COC(=O)[C@H](O)c1ccccc1

bond: length (Å)
C1-C2: 1.523
C2-C3: 1.523
C2-C4: 1.518
C4-O5: 1.443
O5-C6: 1.326
C6=O7: 1.208
C6-C8: 1.522
C8-O9: 1.401
C8-C10: 1.514
C10:C11: 1.391
C11:C12: 1.390
C12:C13: 1.391
C13:C14: 1.391
C14:C15: 1.390
C15:C10: 1.392
C1-H16: 1.092
C1-H17: 1.089
C1-H18: 1.090
C2-H19: 1.092
C3-H20: 1.089
C3-H21: 1.092
C3-H22: 1.090
C4-H23: 1.089
C4-H24: 1.088
C8-H25: 1.093
O9-H26: 0.966
C11-H27: 1.082
C12-H28: 1.081
C13-H29: 1.081
C14-H30: 1.081
C15-H31: 1.081

angle: value (degrees)
C1-C2-C3: 111.4
C1-C2-C4: 111.4
C3-C2-C4: 108.6
C2-C4-O5: 111.5
C4-O5-C6: 116.1
O5-C6-O7: 125.6
O5-C6-C8: 112.1
O7-C6-C8: 122.3
C6-C8-O9: 108.8
C6-C8-C10: 108.4
O9-C8-C10: 112.5
C8-C10-C11: 120.3
C8-C10-C15: 120.0
C11-C10-C15: 119.6

C=CCCNC(=O)CN

bond: length (Å)
C1=C2: 1.333
C2-C3: 1.495
C3-C4: 1.531
C4-N5: 1.445
N5-C6: 1.348
C6=O7: 1.221
C6-C8: 1.521
C8-N9: 1.461
C1-H10: 1.083
C1-H11: 1.081
C2-H12: 1.086
C3-H13: 1.090
C3-H14: 1.093
C4-H15: 1.088
C4-H16: 1.090
N5-H17: 1.007
C8-H18: 1.090
C8-H19: 1.091
N9-H20: 1.009
N9-H21: 1.011

angle: value (degrees)
C1-C2-C3: 124.4
C2-C3-C4: 112.0
C3-C4-N5: 112.3
C4-N5-C6: 121.3
N5-C6-O7: 124.1
N5-C6-C8: 114.9
O7-C6-C8: 121.0
C6-C8-N9: 112.8

CN[C@H]1C[C@@H](C)N[C@H](OC)C1

bond: length (Å)
C1-N2: 1.455
N2-C3: 1.459
C3-C4: 1.523
C4-C5: 1.522
C5-C6: 1.516
C5-N7: 1.462
N7-C8: 1.437
C8-O9: 1.430
O9-C10: 1.407
C8-C11: 1.516
C11-C3: 1.522
C1-H12: 1.088
C1-H13: 1.098
C1-H14: 1.088
N2-H15: 1.012
C3-H16: 1.101
C4-H17: 1.091
C4-H18: 1.093
C5-H19: 1.099
C6-H20: 1.089
C6-H21: 1.090
C6-H22: 1.091
N7-H23: 1.011
C8-H24: 1.095
C10-H25: 1.094
C10-H26: 1.095
C10-H27: 1.086
C11-H28: 1.091
C11-H29: 1.090

angle: value (degrees)
C1-N2-C3: 113.4
N2-C3-C4: 111.0
N2-C3-C11: 108.9
C4-C3-C11: 109.4
C3-C4-C5: 111.3
C4-C5-C6: 111.6
C4-C5-N7: 108.3
C6-C5-N7: 108.9
C5-N7-C8: 114.4
N7-C8-O9: 114.9
N7-C8-C11: 109.7
O9-C8-C11: 106.1
C8-O9-C10: 113.0
C8-C11-C3: 111.4

CN[C@@H]1C[C@H](C)N[C@H](OC)C1

bond: length (Å)
C1-N2: 1.455
N2-C3: 1.457
C3-C4: 1.521
C4-C5: 1.529
C5-C6: 1.516
C5-N7: 1.463
N7-C8: 1.456
C8-O9: 1.401
O9-C10: 1.416
C8-C11: 1.517
C11-C3: 1.525
C1-H12: 1.088
C1-H13: 1.098
C1-H14: 1.088
N2-H15: 1.012
C3-H16: 1.105
C4-H17: 1.095
C4-H18: 1.094
C5-H19: 1.095
C6-H20: 1.092
C6-H21: 1.089
C6-H22: 1.088
N7-H23: 1.017
C8-H24: 1.101
C10-H25: 1.094
C10-H26: 1.089
C10-H27: 1.086
C11-H28: 1.093
C11-H29: 1.090

angle: value (degrees)
C1-N2-C3: 113.7
N2-C3-C4: 109.5
N2-C3-C11: 110.9
C4-C3-C11: 109.9
C3-C4-C5: 111.9
C4-C5-C6: 111.6
C4-C5-N7: 112.0
C6-C5-N7: 109.3
C5-N7-C8: 111.8
N7-C8-O9: 110.0
N7-C8-C11: 113.2
O9-C8-C11: 107.7
C8-O9-C10: 112.9
C8-C11-C3: 110.3